# Reaction energies, computed (isolated molecules, 298.15 K, ±3 kJ/mol)

{"reaction": "O=Cc1cc(C=O)on1 + C = C=O + Cc1cc(C=O)no1", "reaction_enthalpy_kj_per_mol": 19.5}
{"reaction": "O=Cc1cc(C=O)on1 + OO = O=Cc1cc(C(=O)O)no1 + O", "reaction_enthalpy_kj_per_mol": -357.1}
{"reaction": "O=Cc1cc(C=O)on1 + CO = COC(O)c1cc(C=O)on1", "reaction_enthalpy_kj_per_mol": -47.4}
{"reaction": "O=Cc1cc(C=O)on1 + ClCl = O=Cc1noc(C=O)c1Cl + Cl", "reaction_enthalpy_kj_per_mol": -88.5}
{"reaction": "O=Cc1cc(C=O)on1 + CN = CN=Cc1cc(C=O)on1 + O", "reaction_enthalpy_kj_per_mol": -35.3}
{"reaction": "O=Cc1cc(C=O)on1 + O = O=Cc1cc(C(O)O)no1", "reaction_enthalpy_kj_per_mol": -25.7}
{"reaction": "O=Cc1cc(C=O)on1 + C#N = N#CC(O)c1cc(C=O)no1", "reaction_enthalpy_kj_per_mol": -41.5}
{"reaction": "O=Cc1cc(C=O)on1 + [H][H] = O=Cc1cc(CO)no1", "reaction_enthalpy_kj_per_mol": -73.1}
{"reaction": "O=C(O)Nc1ccc(Cl)cc1 + ClCl = O=C(O)Nc1ccc(Cl)cc1Cl + Cl", "reaction_enthalpy_kj_per_mol": -122.4}
{"reaction": "O=C(O)Nc1ccc(Cl)cc1 + O = Nc1ccc(Cl)cc1 + O=C(O)O", "reaction_enthalpy_kj_per_mol": 20.8}
{"reaction": "O=C(O)Nc1ccc(Cl)cc1 + CO = COC(=O)Nc1ccc(Cl)cc1 + O", "reaction_enthalpy_kj_per_mol": -19.0}
{"reaction": "O=C(O)Nc1ccc(Cl)cc1 + O[N+](=O)[O-] = O=C(O)Nc1ccc(Cl)cc1[N+](=O)[O-] + O", "reaction_enthalpy_kj_per_mol": -118.4}
{"reaction": "O=C(O)Nc1ccc(Cl)cc1 + ClCl = O=C(O)Nc1ccc(Cl)c(Cl)c1 + Cl", "reaction_enthalpy_kj_per_mol": -113.0}
{"reaction": "O=C(O)Nc1ccc(Cl)cc1 + O[N+](=O)[O-] = O=C(O)Nc1ccc(Cl)c([N+](=O)[O-])c1 + O", "reaction_enthalpy_kj_per_mol": -96.1}
{"reaction": "O=C(O)Nc1ccc(Cl)cc1 + CN = CNC(=O)Nc1ccc(Cl)cc1 + O", "reaction_enthalpy_kj_per_mol": -14.2}
{"reaction": "CC(=O)Nc1nc(C(N)=O)c[nH]1 + O[N+](=O)[O-] = CC(=O)Nc1nc(C(N)=O)c([N+](=O)[O-])[nH]1 + O", "reaction_enthalpy_kj_per_mol": -87.0}
{"reaction": "CC(=O)Nc1nc(C(N)=O)c[nH]1 + O = CC(=O)O + NC(=O)c1c[nH]c(N)n1", "reaction_enthalpy_kj_per_mol": 25.2}
{"reaction": "CC(=O)Nc1nc(C(N)=O)c[nH]1 + ClCl = NC(=O)c1c[nH]c(NC(=O)CCl)n1 + Cl", "reaction_enthalpy_kj_per_mol": -107.6}
{"reaction": "CC(=O)Nc1nc(C(N)=O)c[nH]1 + C = CC + NC(=O)c1c[nH]c(NC=O)n1", "reaction_enthalpy_kj_per_mol": 40.3}
{"reaction": "CC(=O)Nc1nc(C(N)=O)c[nH]1 + C = CC(=O)Nc1nc(C)c[nH]1 + NC=O", "reaction_enthalpy_kj_per_mol": 47.9}
{"reaction": "CC(=O)Nc1nc(C(N)=O)c[nH]1 + O = CC(=O)Nc1nc(C(=O)O)c[nH]1 + N", "reaction_enthalpy_kj_per_mol": 14.9}
{"reaction": "CC(=O)Nc1nc(C(N)=O)c[nH]1 + ClCl = CC(=O)Nc1nc(C(N)=O)c(Cl)[nH]1 + Cl", "reaction_enthalpy_kj_per_mol": -100.1}
{"reaction": "C=CSC(Cl)C=C + [H][H] = C=CSC(Cl)CC", "reaction_enthalpy_kj_per_mol": -134.5}
{"reaction": "C=CSC(Cl)C=C + C=CC=C = C=CSC(Cl)C1CC=CCC1", "reaction_enthalpy_kj_per_mol": -172.5}
{"reaction": "C=CSC(Cl)C=C + BrBr = C=CSC(Cl)C(Br)CBr", "reaction_enthalpy_kj_per_mol": -115.5}
{"reaction": "C=CSC(Cl)C=C + Br = C=CSC(Cl)C(C)Br", "reaction_enthalpy_kj_per_mol": -76.3}
{"reaction": "C=CSC(Cl)C=C + BrBr = C=CC(Cl)SC(Br)CBr", "reaction_enthalpy_kj_per_mol": -110.0}
{"reaction": "C=CSC(Cl)C=C + Cl = C=CSC(Cl)C(C)Cl", "reaction_enthalpy_kj_per_mol": -68.8}
{"reaction": "C=CSC(Cl)C=C + Cl = C=CC(Cl)SC(C)Cl", "reaction_enthalpy_kj_per_mol": -69.5}
{"reaction": "C=CSC(Cl)C=C + O = C=CSC(Cl)C(C)O", "reaction_enthalpy_kj_per_mol": -62.3}